Computed conformers (isolated molecules, atoms numbered as in the SMILES, hydrogens last, ±0.4 kJ/mol)

N[P@H]CC(N)=O:

conformer,shape,energy above the lowest (kJ/mol)
1,H7-N1-P2-C3 27°; N1-P2-C3-C4 -50°; P2-C3-C4-N5 -106°; C3-C4-N5-H12 173°; hydrogen bond N1-H···O6 2.17 Å,0.0
2,H7-N1-P2-C3 -159°; N1-P2-C3-C4 80°; P2-C3-C4-N5 -61°; C3-C4-N5-H12 173°,6.2
3,H7-N1-P2-C3 31°; N1-P2-C3-C4 63°; P2-C3-C4-N5 74°; C3-C4-N5-H12 -170°,9.8
4,H7-N1-P2-C3 -157°; N1-P2-C3-C4 -164°; P2-C3-C4-N5 -62°; C3-C4-N5-H12 174°,13.6

CN(C)CCc1cccc(C2CC2)c1:

conformer,shape,energy above the lowest (kJ/mol)
1,C1-N2-C4-C5 -170°; N2-C4-C5-C6 174°; C4-C5-C6-C7 89°; C9-C10-C11-C12 -35°,0.0
2,C1-N2-C4-C5 -170°; N2-C4-C5-C6 175°; C4-C5-C6-C7 -91°; C9-C10-C11-C12 -35°,0.1
3,C1-N2-C4-C5 -170°; N2-C4-C5-C6 175°; C4-C5-C6-C7 -92°; C9-C10-C11-C12 54°,4.0
4,C1-N2-C4-C5 68°; N2-C4-C5-C6 174°; C4-C5-C6-C7 -91°; C9-C10-C11-C12 -56°,4.1
5,C1-N2-C4-C5 170°; N2-C4-C5-C6 -175°; C4-C5-C6-C7 -88°; C9-C10-C11-C12 -56°,4.1

CC(C)[C@H]1C(=O)OC[C@H]1c1cccs1:

conformer,shape,energy above the lowest (kJ/mol)
1,C1-C2-C4-C5 67°; C8-C9-C10-C11 67°,0.0
2,C1-C2-C4-C5 79°; C8-C9-C10-C11 31°,4.9
3,C1-C2-C4-C5 80°; C8-C9-C10-C11 -153°,5.5
4,C1-C2-C4-C5 -57°; C8-C9-C10-C11 -139°,5.9
5,C1-C2-C4-C5 160°; C8-C9-C10-C11 33°,7.9

CC(C)[C@H]1C(=O)OC[C@@H]1c1cccs1:

conformer,shape,energy above the lowest (kJ/mol)
1,C1-C2-C4-C5 168°; C8-C9-C10-C11 111°,0.0
2,C1-C2-C4-C5 73°; C8-C9-C10-C11 122°,1.7
3,C1-C2-C4-C5 73°; C8-C9-C10-C11 -76°,6.1